Reaction enthalpies from bond strengths, computed (isolated molecules, 298.15 K, bond dissociation enthalpies in kJ/mol, ±2 kJ/mol)

COC(=S)CNC(C)=O + N (ammonia) -> COC(=S)CN + CC(N)=O (acetamide): ΔH 28 kJ/mol
  broken: C-N in COC(=S)CNC(C)=O 358, N-H in N (ammonia) 449
  formed: C-N in COC(=S)CN 312, N-H in CC(N)=O (acetamide) 467